## Bond lengths and angles of O/N=C/c1cncs1, calculated (gas phase, atoms numbered as in the SMILES, hydrogens last)

bond,length (Å)
O1-N2,1.395
N2=C3,1.278
C3-C4,1.446
C4:C5,1.369
C5:N6,1.369
N6:C7,1.302
C7:S8,1.721
S8:C4,1.719

angle,value (degrees)
O1-N2-C3,110.4
N2-C3-C4,120.2
C3-C4-C5,126.8
C3-C4-S8,123.9
C5-C4-S8,109.4
C4-C5-N6,116.1
C5-N6-C7,109.6
N6-C7-S8,116.0
C7-S8-C4,88.9